Calculated positions (bohr), relaxed molecules. Atoms in the order of the SMILES, hydrogens last

atom x y z
C1 -1.058 -0.161 4.899
P2 0.847 1.731 2.706
C3 3.911 0.170 3.141
C4 -0.103 0.132 -0.270
N5 0.068 -2.405 -0.283
C6 -0.586 -3.640 -2.372
C7 -1.442 -2.457 -4.566
C8 -1.627 0.143 -4.565
C9 -0.951 1.475 -2.389
C10 -1.169 4.276 -2.428
O11 -1.905 5.422 -4.269
H12 -0.464 0.276 6.823
H13 -0.818 -2.170 4.533
H14 -3.044 0.343 4.710
H15 5.262 0.893 1.767
H16 4.609 0.616 5.025
H17 3.735 -1.868 2.925
H18 -0.417 -5.678 -2.295
H19 -1.940 -3.563 -6.206
H20 -2.277 1.193 -6.194
H21 -0.624 5.270 -0.691

SMILES: CP(C)c1ncccc1C=O

---

atom x y z
C1 3.712 0.601 0.589
C2 2.600 -1.987 -0.016
C3 3.499 -3.953 1.883
C4 -0.298 -1.951 -0.182
C5 -1.707 -0.868 2.119
C6 -2.515 1.813 1.352
C7 -3.105 1.611 -1.466
C8 -3.087 4.054 -2.960
C9 -1.167 -0.302 -2.384
O10 -0.378 -0.459 -4.520
H11 3.137 2.018 -0.793
H12 5.769 0.512 0.573
H13 3.134 1.245 2.460
H14 3.258 -2.537 -1.895
H15 5.559 -4.024 1.936
H16 2.846 -3.504 3.786
H17 2.805 -5.830 1.400
H18 -0.909 -3.882 -0.591
H19 -3.382 -2.004 2.512
H20 -0.557 -0.877 3.826
H21 -0.952 3.134 1.618
H22 -4.109 2.504 2.454
H23 -4.940 0.668 -1.683
H24 -3.330 3.677 -4.966
H25 -4.590 5.313 -2.335
H26 -1.289 5.027 -2.715

SMILES: CC(C)[C@H]1CC[C@@H](C)C1=O